**Computed bond lengths and angles (isolated molecules, atoms numbered as in the SMILES, hydrogens last)**

**CN(CS(C)(=O)=O)N=O**

bond: length (Å)
C1-N2: 1.450
N2-C3: 1.435
C3-S4: 1.798
S4-C5: 1.762
S4=O6: 1.432
S4=O7: 1.435
N2-N8: 1.334
N8=O9: 1.222

angle: value (degrees)
C1-N2-C3: 121.5
C1-N2-N8: 117.1
C3-N2-N8: 121.4
N2-C3-S4: 113.1
C3-S4-C5: 104.4
C3-S4-O6: 106.2
C3-S4-O7: 107.2
C5-S4-O6: 109.1
C5-S4-O7: 108.4
O6-S4-O7: 120.4
N2-N8-O9: 115.1

**CN(C[S@](C)=O)N=O**

bond: length (Å)
C1-N2: 1.451
N2-C3: 1.435
C3-S4: 1.827
S4-C5: 1.790
S4=O6: 1.483
N2-N7: 1.333
N7=O8: 1.223

angle: value (degrees)
C1-N2-C3: 121.2
C1-N2-N7: 116.9
C3-N2-N7: 121.7
N2-C3-S4: 114.0
C3-S4-C5: 97.2
C3-S4-O6: 106.5
C5-S4-O6: 106.7
N2-N7-O8: 115.4